Bond lengths and angles, computed (gas phase, atoms numbered as in the SMILES, hydrogens last)

O=C(CC(F)F)/N=C/Cl:

bond: length (Å)
- O1=C2: 1.205
- C2-C3: 1.506
- C3-C4: 1.504
- C4-F5: 1.358
- C4-F6: 1.358
- C2-N7: 1.419
- N7=C8: 1.259
- C8-Cl9: 1.713

angle: value (degrees)
- O1-C2-C3: 124.0
- O1-C2-N7: 123.1
- C3-C2-N7: 112.7
- C2-C3-C4: 111.8
- C3-C4-F5: 109.4
- C3-C4-F6: 109.2
- F5-C4-F6: 107.1
- C2-N7-C8: 115.7
- N7-C8-Cl9: 121.2

CC(=O)N[C@](O)(C#N)CF:

bond: length (Å)
- C1-C2: 1.502
- C2=O3: 1.222
- C2-N4: 1.364
- N4-C5: 1.449
- C5-O6: 1.387
- C5-C7: 1.492
- C7#N8: 1.156
- C5-C9: 1.522
- C9-F10: 1.381

angle: value (degrees)
- C1-C2-O3: 122.5
- C1-C2-N4: 116.5
- O3-C2-N4: 121.0
- C2-N4-C5: 119.7
- N4-C5-O6: 112.3
- N4-C5-C7: 109.4
- N4-C5-C9: 108.5
- O6-C5-C7: 111.0
- O6-C5-C9: 105.7
- C7-C5-C9: 109.9
- C5-C7-N8: 178.2
- C5-C9-F10: 109.2